Geometry, calculated (gas phase, Å, at the energy minimum)

30
C10H17NO2
H 2.46 0.07 1.02
C -1.13 0.81 0.94
C -1.86 2.11 1.16
H -3.77 -0.73 -0.45
H 0.06 -1.26 -0.36
H -1.09 3.27 -0.44
C 0.75 -0.41 -0.29
H 3.24 -1.62 -0.97
H -2.54 2.13 2.01
H 0.92 -0.29 -2.43
H -0.65 0.52 1.87
H -3.26 0.92 -0.52
C 2.48 -1.59 -1.75
N -3.09 -0.02 -0.24
C 1.42 -1.54 1.85
O -1.99 -1.43 1.14
C -0.08 0.87 -0.16
H -0.56 1.08 -1.12
C -1.75 3.21 0.42
C 1.62 -0.61 0.92
H 0.59 1.71 0.04
H 2.22 0.53 -1.56
C -2.12 -0.32 0.65
C 1.59 -0.37 -1.57
H 0.57 -2.20 1.79
H 2.99 -1.54 -2.71
O 1.74 -2.80 -1.76
H 1.46 -2.98 -0.86
H -2.32 4.10 0.66
H 2.08 -1.63 2.70

Structure: C=C[C@H](CCO)C[C@@H](C=C)C(N)=O

31
C11H18O2
H -3.32 0.88 0.64
H 0.40 -0.72 -2.89
H -0.36 -2.08 -2.09
O 2.91 -1.47 -2.59
H 3.26 1.16 0.32
C -1.13 0.69 0.79
H -1.91 -1.10 1.82
H -0.38 -1.07 3.71
C 1.54 0.38 -0.63
H -0.32 1.40 0.98
O -2.41 2.68 0.02
C -2.55 2.76 1.45
C 0.51 -1.41 -2.06
C -0.91 0.03 -0.57
H -1.68 3.16 1.96
H 3.09 -0.88 -1.85
C -0.32 -0.32 2.94
C 2.51 0.39 0.30
C -2.42 1.47 0.78
H -3.51 3.10 1.79
H -1.70 -0.72 -0.74
C 1.77 -2.24 -2.25
C 0.45 -0.64 -0.73
H 2.55 -0.39 1.06
C -1.15 -0.32 1.90
H 0.59 -1.36 0.09
H -1.03 0.79 -1.35
H 1.62 -2.93 -3.09
H 1.52 1.18 -1.37
H 0.45 0.44 3.04
H 1.95 -2.84 -1.36

Structure: C=C[C@H](CCO)C[C@H](C=C)[C@H]1CO1

31
C11H18O2
H 1.08 0.11 0.64
C -0.49 0.55 -1.63
H 2.14 -1.99 0.06
H 1.09 -3.49 -0.21
C 1.15 -2.44 0.05
C 0.07 -1.73 0.36
H -3.32 2.22 -2.85
H -0.42 0.95 2.44
H 0.86 2.27 -1.42
C 0.06 -0.28 0.74
H -0.90 -2.22 0.35
C -0.37 -0.11 2.20
C 0.56 -0.77 3.19
C 0.83 1.26 -1.82
O 0.10 -0.45 4.50
H -1.24 1.22 -3.57
H -0.95 1.54 0.22
C -0.89 0.52 -0.16
C -1.51 1.20 -2.52
H 0.64 -0.92 5.13
H -1.89 0.09 -0.07
H -1.38 -0.52 2.34
H 3.02 1.03 -1.72
H 0.57 -1.86 3.04
H 1.58 -0.41 3.04
H -0.34 -0.48 -1.99
O 1.42 1.14 -3.12
C 2.09 0.55 -2.00
C -2.66 1.76 -2.13
H 2.08 -0.53 -1.99
H -2.97 1.78 -1.10

Structure: C=C[C@H](CCO)C[C@@H](C=C)[C@H]1CO1

34
C12H20O2
C -1.98 -2.38 -1.34
C 4.00 -0.73 0.21
C -2.48 -1.19 -1.01
H -1.02 2.31 -2.67
C 0.41 0.58 0.97
H 3.79 -1.79 0.35
H -0.42 -1.39 0.79
C -1.85 1.24 -1.01
C 0.01 0.73 3.47
H -2.89 1.44 -1.28
C -0.34 0.98 2.21
H 0.21 -0.73 -0.71
C -1.78 -0.09 -0.24
H 0.03 1.03 -2.08
H 0.50 1.47 0.33
H -0.61 1.05 4.29
H 1.80 -0.89 1.75
H -3.50 -0.96 -1.31
C -1.01 1.29 -2.29
H -2.38 0.05 0.67
C -0.37 -0.48 0.17
H 4.52 -0.39 1.10
H 0.92 0.21 3.72
O -1.54 0.48 -3.33
C 1.81 0.09 1.26
H -1.53 2.05 -0.36
H -2.58 -3.09 -1.89
H -0.97 -2.68 -1.08
H -1.54 -0.43 -3.03
H -1.28 1.51 2.04
H 2.32 0.76 1.96
O 2.40 0.53 -1.02
H 4.63 -0.60 -0.67
C 2.70 0.01 0.04

Structure: C=C[C@@H](CC(C)=O)C[C@H](C=C)CCO

30
C10H18O2
H 2.53 -0.34 -3.94
C 0.61 0.06 -1.32
H 0.87 -1.50 0.09
H -2.06 -1.71 2.95
H -0.88 -1.48 -1.79
H 0.76 -0.19 -3.99
H 1.93 -0.12 0.34
O -1.53 -2.20 2.32
H -0.38 0.08 3.27
H -1.91 2.17 0.76
H 0.41 -2.54 1.90
C -0.73 -0.41 -1.80
H -0.77 3.58 1.13
C -0.06 0.15 1.14
H -2.66 0.03 -2.54
C -0.92 2.51 1.03
H -1.56 1.48 -2.22
H 1.75 1.16 -3.40
C -0.16 -1.95 2.62
C 1.67 0.07 -3.43
C -1.70 0.41 -2.21
C 0.20 -0.47 2.52
H 1.06 2.02 1.50
H 0.64 1.16 -1.37
C 0.90 -0.41 0.09
H -1.09 -0.08 0.85
O 1.66 -0.47 -2.13
H 0.09 -2.32 3.61
C 0.07 1.65 1.24
H 1.26 -0.35 2.79

Structure: C=C[C@H](CCO)C[C@H](C=C)OC

30
C10H18O2
H -1.46 0.99 2.06
C 1.95 -3.39 -0.08
C -2.02 0.33 1.41
H 0.09 -0.94 -1.65
H 2.71 -1.52 2.28
C -0.48 0.81 -0.51
C -1.66 0.15 0.14
H -1.38 1.02 -2.47
C 0.55 -0.25 -0.94
O -3.13 2.46 -1.11
H 1.08 -3.79 0.42
H 2.68 -4.09 -0.45
H -3.11 1.91 -0.32
H 1.10 -1.04 2.85
C 2.10 -2.07 -0.25
C 1.11 -1.05 0.22
H 2.46 0.10 2.97
H 2.98 -1.68 -0.75
O 1.72 -0.12 1.11
H 1.38 0.25 -1.45
C 2.01 -0.69 2.37
C -1.79 2.83 -1.40
H -2.23 -0.53 -0.49
H -2.87 -0.19 1.83
H 0.29 -1.56 0.75
H -1.86 3.49 -2.27
H -0.00 1.46 0.22
H 0.03 2.04 -2.19
C -0.89 1.65 -1.73
H -1.36 3.41 -0.58

Structure: C=C[C@H](CCO)C[C@@H](C=C)OC